Enthalpies of isomers (calculated, isolated molecules, 298.15 K, ±0.3 kcal/mol)

**C14H23N3S**

isomer	enthalpy above the lowest of these (kcal/mol)
c1nc(CC[C@H]2CCC[C@@H]3CCNC[C@H]3C2)ns1	0.0
c1nc(CC[C@H]2CCC[C@H]3CCNC[C@@H]3C2)ns1	0.4
c1nc(CC[C@H]2CCC[C@H]3CCNC[C@H]3C2)ns1	1.4
c1nc(CC[C@H]2CCC[C@@H]3CCNC[C@@H]3C2)ns1	3.0

**C9H5ClN6S**

isomer	enthalpy above the lowest of these (kcal/mol)
Clc1n[nH]cc1/C=N/c1cnnc2ncsc12	0.0
Clc1n[nH]cc1/C=N\c1cnnc2ncsc12	0.3

**C19H26O2**

isomer	enthalpy above the lowest of these (kcal/mol)
CCO[C@H]1CO[C@@H](C#Cc2cc(C)cc(C(C)(C)C)c2)C1	0.0
CCO[C@H]1CO[C@H](C#Cc2cc(C)cc(C(C)(C)C)c2)C1	0.4

**C6H12O6S3**

isomer	enthalpy above the lowest of these (kcal/mol)
CS(=O)(=O)CS[C@H]1CO[C@@H](S(C)(=O)=O)O1	0.0
CS(=O)(=O)CS[C@H]1CO[C@H](S(C)(=O)=O)O1	0.7